Computed geometry and vibrations (isolated molecules, Å, at the energy minimum)

**C=C/C=C(/C(=O)CN)c1ccc([N+](=O)[O-])cc1, C12H12N2O3**

Harmonic vibrations (cm^-1): 24, 38, 42, 58, 63, 86, 109, 138, 159, 176, 217, 254, 270, 277, 330, 347, 385, 417, 460, 466, 508, 528, 607, 633, 649, 683, 704, 725, 767, 782, 857, 864, 879, 900, 908, 947, 949, 967, 980, 990, 1000, 1027, 1036, 1113, 1119, 1134, 1169, 1174, 1197, 1202, 1234, 1310, 1323, 1336, 1369, 1385, 1387, 1394, 1429, 1456, 1459, 1533, 1584, 1622, 1648, 1650, 1669, 1680, 1748, 3038, 3078, 3150, 3162, 3176, 3189, 3194, 3234, 3235, 3248, 3506, 3580
Zero-point energy: 588 kJ/mol
Entropy at 298.15 K (vibrations below 60 cm^-1 counted as 60): 549.6 J/(mol K)
Rotational constants (GHz): 0.655, 0.268, 0.208

29
C12H12N2O3
C -2.284 0.393 -3.620
C -1.642 0.353 -2.444
C -0.888 -0.809 -2.022
C -0.193 -0.924 -0.872
C 0.520 -2.218 -0.614
O 0.362 -3.181 -1.336
C 1.477 -2.278 0.567
N 2.208 -3.516 0.708
C -0.087 0.186 0.109
C -0.726 0.102 1.349
C -0.637 1.138 2.268
C 0.103 2.260 1.927
N 0.200 3.362 2.893
O -0.356 3.219 3.971
O 0.831 4.354 2.557
C 0.747 2.381 0.707
C 0.647 1.334 -0.199
H -2.251 -0.448 -4.300
H -2.850 1.261 -3.924
H -1.687 1.204 -1.776
H -0.888 -1.672 -2.680
H 0.911 -2.082 1.480
H 2.176 -1.442 0.479
H 1.553 -4.286 0.761
H 2.743 -3.688 -0.134
H -1.309 -0.776 1.591
H -1.129 1.093 3.226
H 1.309 3.274 0.485
H 1.141 1.404 -1.159

**C=C/C=C(/C(=O)CN)c1ccncc1, C11H12N2O**

Harmonic vibrations (cm^-1): 37, 51, 72, 79, 97, 121, 178, 203, 220, 251, 279, 324, 352, 386, 423, 450, 518, 580, 636, 676, 682, 717, 761, 775, 827, 887, 894, 908, 942, 946, 956, 978, 983, 1002, 1008, 1029, 1092, 1106, 1132, 1174, 1180, 1188, 1243, 1250, 1272, 1323, 1354, 1362, 1402, 1408, 1440, 1460, 1475, 1532, 1593, 1625, 1648, 1678, 1680, 1732, 3044, 3088, 3148, 3171, 3171, 3177, 3189, 3195, 3214, 3247, 3507, 3581
Zero-point energy: 552 kJ/mol
Entropy at 298.15 K (vibrations below 60 cm^-1 counted as 60): 489.4 J/(mol K)
Rotational constants (GHz): 0.857, 0.506, 0.344

26
C11H12N2O
C 3.012 -0.699 -2.015
C 2.177 -0.329 -1.034
C 0.744 -0.518 -1.139
C -0.180 -0.158 -0.219
C -1.620 -0.488 -0.427
O -2.447 -0.218 0.420
C -2.053 -1.170 -1.726
N -3.474 -1.409 -1.840
C 0.172 0.569 1.023
C 0.839 1.791 0.975
C 1.158 2.437 2.164
N 0.861 1.956 3.372
C 0.212 0.789 3.409
C -0.158 0.070 2.281
H 4.080 -0.565 -1.925
H 2.639 -1.143 -2.928
H 2.569 0.112 -0.127
H 0.412 -1.022 -2.038
H -1.724 -0.557 -2.567
H -1.523 -2.120 -1.813
H -3.781 -1.975 -1.059
H -3.969 -0.532 -1.737
H 1.100 2.240 0.026
H 1.676 3.388 2.144
H -0.029 0.412 4.395
H -0.694 -0.862 2.384

**C=C/C=C(\C(=O)CO)N(C)C, C8H13NO2**

Harmonic vibrations (cm^-1): 45, 70, 109, 124, 153, 175, 181, 241, 248, 308, 317, 343, 363, 393, 417, 434, 497, 572, 626, 662, 674, 810, 891, 920, 928, 973, 1013, 1024, 1076, 1083, 1122, 1136, 1169, 1180, 1220, 1249, 1258, 1307, 1324, 1338, 1400, 1448, 1451, 1464, 1477, 1485, 1493, 1504, 1513, 1530, 1626, 1673, 1744, 2974, 2991, 3010, 3082, 3088, 3089, 3134, 3137, 3146, 3172, 3205, 3245, 3718
Zero-point energy: 531 kJ/mol
Entropy at 298.15 K (vibrations below 60 cm^-1 counted as 60): 456.4 J/(mol K)
Rotational constants (GHz): 1.156, 0.902, 0.566

24
C8H13NO2
C 2.373 2.873 -0.458
C 1.883 1.627 -0.519
C 0.538 1.309 -0.077
C -0.038 0.085 -0.077
C 0.710 -1.121 -0.539
O 1.391 -1.143 -1.546
C 0.670 -2.349 0.350
O 1.414 -3.392 -0.208
N -1.282 -0.210 0.501
C -2.217 -0.862 -0.411
C -1.922 0.861 1.235
H 1.778 3.693 -0.076
H 3.373 3.098 -0.795
H 2.492 0.831 -0.919
H -0.025 2.140 0.329
H -0.362 -2.658 0.518
H 1.070 -2.049 1.326
H 1.827 -3.022 -1.000
H -2.631 -0.153 -1.136
H -3.034 -1.298 0.163
H -1.721 -1.656 -0.965
H -2.226 1.695 0.588
H -2.812 0.463 1.717
H -1.248 1.239 2.000

**C=C/C=C(/C(=O)CO)[S@@](C)=O, C7H10O3S**

Harmonic vibrations (cm^-1): 38, 74, 102, 125, 133, 182, 188, 214, 225, 283, 296, 339, 358, 384, 413, 438, 474, 604, 663, 678, 697, 750, 883, 922, 958, 962, 981, 983, 1026, 1049, 1111, 1132, 1192, 1259, 1272, 1313, 1320, 1324, 1352, 1451, 1459, 1462, 1471, 1502, 1617, 1666, 1710, 3017, 3052, 3052, 3132, 3144, 3157, 3176, 3229, 3250, 3716
Zero-point energy: 424 kJ/mol
Entropy at 298.15 K (vibrations below 60 cm^-1 counted as 60): 462.5 J/(mol K)
Rotational constants (GHz): 1.144, 0.728, 0.476

21
C7H10O3S
C 1.852 0.478 2.864
C 1.476 0.820 1.623
C 0.701 -0.111 0.827
C 0.190 0.038 -0.415
C -0.572 -1.045 -1.063
O -1.077 -0.883 -2.163
C -0.742 -2.393 -0.381
O -1.523 -3.243 -1.166
S 0.470 1.452 -1.496
C -1.198 2.120 -1.387
O 1.343 2.426 -0.801
H 1.585 -0.483 3.286
H 2.431 1.149 3.480
H 1.734 1.774 1.192
H 0.506 -1.062 1.316
H -1.210 -2.246 0.596
H 0.251 -2.823 -0.214
H -1.718 -2.748 -1.974
H -1.193 3.023 -1.992
H -1.402 2.362 -0.347
H -1.903 1.396 -1.787